# Calculated enthalpies of isomers (gas phase, 298.15 K)

## C8H12BNO3 (±0.02 eV)

isomer                       ΔH relative to the lowest isomer listed (eV)
C=C[C@@H](CC#N)OC/C=C/B(O)O  2.023
Nc1ccc([C@@H](O)CB(O)O)cc1   0.000

## C11H18N4O2S (±0.03 eV)

isomer                                          ΔH relative to the lowest isomer listed (eV)
NC(=O)OCCc1nnc(C[C@@H]2CCCCS2)[nH]1             0.000
O=C(Nc1csnn1)N[C@@H]1CCCCC[C@@H](O)C1           1.179
CC1(S(=O)(=O)Nc2cnncn2)CCCCCC1                  2.007
CO[C@@H]1CC[C@@H](Cc2nncs2)[C@@H](NC(C)=O)N1    1.243
O=S(=O)(N[C@@H]1CCC[C@H]2NCC[C@H]21)c1cnc[nH]1  1.259
O=S(=O)(Nc1ccn[nH]1)[C@@]12CC[C@@H]1CCCCN2      2.373
CC(=O)N[C@@H]1CCCC[C@@H](NCc2nncs2)O1           1.311
NC[C@@]1(C(=O)O)CC[C@@H](NCc2cn[nH]c2)CS1       1.084
CN(C)[C@@H]1c2n[nH]nc2OC[C@]2(S)OCCC[C@@H]12    2.906
CC(=O)N[C@@H](O[C@@H]1CCC[C@H](C)C1)c1nnsn1     1.104
CCN(C)[C@@H]1CCCC[C@H]1C(=O)Oc1nnsn1            1.857
CCO[C@@H]1CCC[C@H](CNC(=O)c2nnsn2)C1            1.455

## C9H9BN2O3 (±0.011 eV)

isomer                   ΔH relative to the lowest isomer listed (eV)
C#CO/N=C\OB(O)Nc1ccccc1  0.062
C#CO/N=C/OB(O)Nc1ccccc1  0.000

## C6H11ClFNO (±0.02 eV)

isomer            ΔH relative to the lowest isomer listed (eV)
CO/C(CCCl)=N/CCF  0.748
CN(CCF)C(=O)CCCl  0.000

## C15H28ClNO2 (±0.013 eV)

isomer                                             ΔH relative to the lowest isomer listed (eV)
CCN(C1CCCC1)[C@@H](OC)[C@H]1C[C@@H](Cl)C[C@@H]1CO  0.000
CCN(C1CCCC1)[C@@H](OC)[C@@H]1C[C@H](Cl)C[C@@H]1CO  0.248
CCN(C1CCCC1)[C@@H](OC)[C@@H]1C[C@@H](Cl)C[C@H]1CO  0.244
CCN(C1CCCC1)[C@@H](OC)[C@@H]1C[C@H](Cl)C[C@H]1CO   0.150

## C9H16 (±0.008 eV)

isomer             ΔH relative to the lowest isomer listed (eV)
C=C/C=C/CC(C)(C)C  0.000
C=C/C=C\CC(C)(C)C  0.047

## C13H17N7O3S (±0.015 eV)

isomer                                               ΔH relative to the lowest isomer listed (eV)
Cn1nnc([C@@H](CO)C[C@H](C#CCc2ccnnc2)S(N)(=O)=O)n1   0.000
Cn1nnc([C@@H](CO)C[C@@H](C#CCc2ccnnc2)S(N)(=O)=O)n1  0.014

## C9H11F2NOS (±0.01 eV)

isomer                   ΔH relative to the lowest isomer listed (eV)
CO/C(Cc1cccs1)=N/CC(F)F  0.000
CO/C(Cc1cccs1)=N\CC(F)F  0.153